**Computed reaction thermochemistry (isolated molecules, 298.15 K, ±0.017 to 0.03 eV)**

reaction: type, heat of reaction (eV)
- COc1cncc(C=O)c1 + hydroxylamine (NO) = COc1cncc(C=NO)c1 + water (O): oxime formation, -0.556
- COc1cncc(C=O)c1 + chlorine (ClCl) = COc1cncc(C=O)c1Cl + hydrogen chloride (Cl): chlorination of the aromatic ring, -1.055
- COc1cncc(C=O)c1 + hydrogen peroxide (OO) = COc1cncc(C(=O)O)c1 + water (O): oxidation of the C(=O)-H group with hydrogen peroxide, -3.767
- COc1cncc(C=O)c1 + methane (C) = formaldehyde (C=O) + COc1cncc(C)c1: exchange of groups with methane, 0.529
- COc1cncc(C=O)c1 + chlorine (ClCl) = COc1cc(C=O)cnc1Cl + hydrogen chloride (Cl): chlorination of the aromatic ring, -1.270
- COc1cncc(C=O)c1 + nitric acid (O[N+](=O)[O-]) = COc1cc(C=O)cnc1[N+](=O)[O-] + water (O): nitration of the aromatic ring with nitric acid, -1.029
- COc1cncc(C=O)c1 + methanol (CO) = COc1cncc(C(O)OC)c1: addition of methanol to the carbonyl group, -0.354
- COc1cncc(C=O)c1 + hydrogen ([H][H]) = COc1cncc(CO)c1: hydrogenation of the C=O bond, -0.614
- [O-][N+]#Cc1ccc(Cl)cc1 + chlorine (ClCl) = [O-][N+]#Cc1ccc(Cl)c(Cl)c1 + hydrogen chloride (Cl): chlorination of the aromatic ring, -1.140
- [O-][N+]#Cc1ccc(Cl)cc1 + nitric acid (O[N+](=O)[O-]) = O=[N+]([O-])c1cc(C#[N+][O-])ccc1Cl + water (O): nitration of the aromatic ring with nitric acid, -0.914
- [O-][N+]#Cc1ccc(Cl)cc1 + nitric acid (O[N+](=O)[O-]) = O=[N+]([O-])c1cc(Cl)ccc1C#[N+][O-] + water (O): nitration of the aromatic ring with nitric acid, -0.891
- [O-][N+]#Cc1ccc(Cl)cc1 + chlorine (ClCl) = [O-][N+]#Cc1ccc(Cl)cc1Cl + hydrogen chloride (Cl): chlorination of the aromatic ring, -1.188
- [O-][N+]#Cc1ccc(Cl)cc1 + methane (C) = C#[N+][O-] + Cc1ccc(Cl)cc1: exchange of groups with methane, 0.298
- CC(C)CC=CS + hydrogen bromide (Br) = CC(C)CC(Br)CS: addition of hydrogen bromide to the C=C bond, -0.724
- CC(C)CC=CS + hydrogen chloride (Cl) = CC(C)CC(Cl)CS: addition of hydrogen chloride to the C=C bond, -0.634
- CC(C)CC=CS + chlorine (ClCl) = CC(C)C(Cl)C=CS + hydrogen chloride (Cl): chlorination of a saturated carbon, -1.309
- CC(C)CC=CS + water (O) = CC(C)CCC(O)S: addition of water to the C=C bond, -0.426
- CC(C)CC=CS + chlorine (ClCl) = CC(CCl)CC=CS + hydrogen chloride (Cl): chlorination of a saturated carbon, -1.259
- CC(C)CC=CS + hydrogen chloride (Cl) = CC(C)CCC(S)Cl: addition of hydrogen chloride to the C=C bond, -0.514
- CC(C)CC=CS + hydrogen bromide (Br) = CC(C)CCC(S)Br: addition of hydrogen bromide to the C=C bond, -0.600
- CC(C)CC=CS + bromine (BrBr) = CC(C)CC(Br)C(S)Br: addition of bromine to the C=C bond, -1.105
- C1=NNCC1 + hydrogen ([H][H]) = C1CNNC1: hydrogenation of the C=N bond, -0.447
- C1=NNCC1 + chlorine (ClCl) = ClC1C=NNC1 + hydrogen chloride (Cl): chlorination of a saturated carbon, -1.254
- C1=NNCC1 + chlorine (ClCl) = ClC1CC=NN1 + hydrogen chloride (Cl): chlorination of a saturated carbon, -1.483
- C#CCC1CCN=N1 + methane (C) = propyne (C#CC) + CC1CCN=N1: exchange of groups with methane, 0.075
- C#CCC1CCN=N1 + hydrogen ([H][H]) = C=CCC1CCN=N1: hydrogenation of the C#C bond to C=C, -1.751
- C#CCC1CCN=N1 + chlorine (ClCl) = C#CCC1(Cl)CCN=N1 + hydrogen chloride (Cl): chlorination of a saturated carbon, -1.316
- C#CCC1CCN=N1 + chlorine (ClCl) = C#CC(Cl)C1CCN=N1 + hydrogen chloride (Cl): chlorination of a saturated carbon, -1.139
- C#CCC1CCN=N1 + methane (C) = acetylene (C#C) + CCC1CCN=N1: exchange of groups with methane, 0.299
- Oc1cnc(O)cn1 + chlorine (ClCl) = Oc1cnc(O)c(Cl)n1 + hydrogen chloride (Cl): chlorination of the aromatic ring, -1.228
- Oc1cnc(O)cn1 + nitric acid (O[N+](=O)[O-]) = O=[N+]([O-])c1nc(O)cnc1O + water (O): nitration of the aromatic ring with nitric acid, -1.159
- C=CCC(O)CN + bromine (BrBr) = NCC(O)CC(Br)CBr: addition of bromine to the C=C bond, -1.224
- C=CCC(O)CN + water (O) = NCC(O)CCCO: addition of water to the C=C bond, -0.476
- C=CCC(O)CN = C=CC=CCN + water (O): loss of water, 0.389
- C=CCC(O)CN + hydrogen chloride (Cl) = NCC(O)CCCCl: addition of hydrogen chloride to the C=C bond, -0.639
- C=CCC(O)CN + hydrogen bromide (Br) = NCC(O)CCCBr: addition of hydrogen bromide to the C=C bond, -0.737
- C=CCC(O)CN + methane (C) = propene (C=CC) + CC(O)CN: exchange of groups with methane, 0.091
- C=CCC(O)CN + 1,3-butadiene (C=CC=C) = NCC(O)CC1CC=CCC1: Diels-Alder reaction with 1,3-butadiene, -1.721
- C=CCC(O)CN = C=CCC=CN + water (O): loss of water, 0.343
- Cc1cccc(C=CC[N+](=O)[O-])c1 + chlorine (ClCl) = Cc1cc(Cl)cc(C=CC[N+](=O)[O-])c1 + hydrogen chloride (Cl): chlorination of the aromatic ring, -1.268
- Cc1cccc(C=CC[N+](=O)[O-])c1 + hydrogen ([H][H]) = Cc1cccc(CCC[N+](=O)[O-])c1: hydrogenation of the C=C bond, -1.245
- Cc1cccc(C=CC[N+](=O)[O-])c1 + chlorine (ClCl) = O=[N+]([O-])CC=Cc1cccc(CCl)c1 + hydrogen chloride (Cl): chlorination of a saturated carbon, -1.164
- Cc1cccc(C=CC[N+](=O)[O-])c1 + chlorine (ClCl) = Cc1cccc(C=CC[N+](=O)[O-])c1Cl + hydrogen chloride (Cl): chlorination of the aromatic ring, -1.271
- Cc1cccc(C=CC[N+](=O)[O-])c1 + hydrogen bromide (Br) = Cc1cccc(C(Br)CC[N+](=O)[O-])c1: addition of hydrogen bromide to the C=C bond, -0.679
- Cc1cccc(C=CC[N+](=O)[O-])c1 + 3 hydrogen ([H][H]) = Cc1cccc(C=CCN)c1 + 2 water (O): reduction of the nitro group with hydrogen, -4.484
- Cc1cccc(C=CC[N+](=O)[O-])c1 + water (O) = Cc1cccc(C(O)CC[N+](=O)[O-])c1: addition of water to the C=C bond, -0.429
- Cc1cccc(C=CC[N+](=O)[O-])c1 + hydrogen chloride (Cl) = Cc1cccc(C(Cl)CC[N+](=O)[O-])c1: addition of hydrogen chloride to the C=C bond, -0.586